Distorted molecules, calculated positions (bohr) and forces (hartree/bohr, ±0.00018). Atoms in the order of the SMILES, hydrogens last

# C[S@](=O)C1=C[C@H](c2cccs2)C1

Energy above the relaxed shape: 0.1229 hartree

22
positions, forces
C 1.320 -2.164 5.827 0.0761 -0.0401 0.0613
S 1.592 1.083 6.157 0.0134 0.0094 -0.0503
O -0.784 1.885 7.273 -0.0213 0.0126 0.0141
C 1.227 1.493 2.727 -0.0569 0.0554 0.0215
C -0.863 2.876 1.458 0.1178 -0.0794 0.0721
C 0.593 2.086 -0.776 -0.0004 0.0632 -0.1126
C -0.864 0.747 -2.727 -0.0028 -0.0275 -0.0756
C -0.736 0.929 -5.592 -0.0238 -0.0189 0.0790
C -2.384 -1.088 -6.605 0.0472 0.0415 0.0294
C -3.228 -2.711 -4.849 -0.0540 -0.0442 0.0229
S -2.714 -1.853 -1.657 0.0175 0.0157 -0.0488
C 2.925 0.762 0.465 -0.0434 0.0541 0.0400
H 2.699 -3.291 4.681 0.0105 0.0231 0.0151
H 1.520 -2.714 7.933 -0.0063 -0.0055 -0.0354
H -0.215 -2.933 5.025 -0.0759 -0.0080 -0.0196
H -2.513 3.683 2.271 -0.0103 0.0061 -0.0070
H 1.088 3.791 -2.068 0.0081 -0.0158 0.0270
H 0.325 2.418 -6.706 -0.0165 -0.0224 0.0196
H -2.661 -1.127 -8.546 -0.0095 -0.0108 -0.0311
H -4.655 -4.359 -5.129 0.0310 0.0338 0.0016
H 4.736 1.876 0.516 -0.0173 -0.0225 -0.0092
H 2.784 -1.228 0.361 0.0168 -0.0197 -0.0139

# C=C(C)/C=C/OCc1ccc([N+](=O)[O-])cc1

Energy above the relaxed shape: 0.0205 hartree

29
positions, forces
C -5.113 2.639 3.412 -0.0273 -0.0600 0.0008
C -3.568 3.940 2.000 0.0351 0.0165 -0.0190
C -2.971 6.676 2.637 0.0263 -0.0447 0.0197
C -2.187 2.667 -0.081 -0.0036 0.0507 0.0153
C -0.526 3.961 -1.451 0.0213 -0.0211 -0.0267
O 0.880 3.022 -3.481 -0.0137 0.0122 0.0146
C 0.253 0.563 -4.282 -0.0033 0.0097 -0.0272
C 1.318 -1.410 -2.604 -0.0129 -0.0144 0.0083
C 0.150 -3.767 -2.535 0.0188 -0.0134 0.0100
C 1.139 -5.717 -1.029 -0.0053 -0.0101 -0.0006
C 3.235 -5.249 0.457 -0.0091 0.0284 -0.0072
N 4.215 -7.243 2.088 0.0409 0.0438 0.0016
O 3.226 -9.245 2.100 -0.0305 -0.0458 -0.0018
O 6.136 -6.727 3.301 -0.0035 0.0025 0.0005
C 4.319 -2.801 0.465 0.0235 -0.0350 0.0259
C 3.381 -0.933 -1.037 -0.0109 -0.0137 -0.0110
H -5.497 0.586 2.952 0.0051 0.0264 0.0069
H -6.128 3.374 4.971 -0.0064 0.0090 0.0121
H -3.998 7.151 4.306 -0.0080 0.0096 0.0079
H -0.935 6.870 3.045 -0.0068 -0.0013 0.0006
H -3.335 7.834 1.119 -0.0138 0.0309 -0.0326
H -2.558 0.802 -0.506 -0.0105 -0.0367 -0.0034
H 0.059 5.848 -1.138 0.0001 0.0147 0.0049
H 1.138 0.411 -6.204 -0.0096 -0.0001 0.0156
H -1.842 0.377 -4.500 0.0156 -0.0007 0.0015
H -1.425 -4.242 -3.704 -0.0090 0.0038 -0.0060
H 0.317 -7.624 -0.980 0.0021 0.0126 -0.0020
H 6.004 -2.563 1.674 -0.0133 0.0030 -0.0090
H 4.283 0.827 -1.098 0.0087 0.0232 0.0007